# Reaction enthalpies from bond strengths (calculated, isolated molecules, 298.15 K, bond dissociation enthalpies in kcal/mol, ±0.5 kcal/mol)

NC(=O)CSCC(N)=O + Cl (hydrogen chloride) → NC(=O)CCl + NC(=O)CS: ΔH 8.5 kcal/mol
  broken: C-S in NC(=O)CSCC(N)=O 72.7, Cl-H in Cl (hydrogen chloride) 103.0
  formed: C-Cl in NC(=O)CCl 80.2, S-H in NC(=O)CS 87.0

CCCOC(=S)CC#N + O (water) → CCO (ethanol) + COC(=S)CC#N: ΔH 15.5 kcal/mol
  broken: C-C in CCCOC(=S)CC#N 90.7, O-H in O (water) 118.6
  formed: C-O in CCO (ethanol) 93.9, C-H in COC(=S)CC#N 99.9